Conformers (calculated, isolated molecules, atoms numbered as in the SMILES, hydrogens last, ±0.004 eV)

CC/N=C/CF:

| conformer | shape | energy above the lowest (eV) |
| --- | --- | --- |
| 1 | C1-C2-N3-C4 -122°; N3-C4-C5-F6 -138° | 0.000 |
| 2 | C1-C2-N3-C4 119°; N3-C4-C5-F6 0° | 0.093 |

14
CC/N=C/CF conformer 1, 0.000 eV
C 0.7993 -2.0566 -0.4303
C 0.8933 -0.8501 0.4868
N -0.3475 -0.0935 0.4403
C -0.2714 1.1191 0.0866
C -1.4923 1.9791 0.0409
F -1.4564 2.7591 -1.1065
H 0.6531 -1.7415 -1.4622
H 1.7130 -2.6463 -0.3767
H -0.0407 -2.6857 -0.1441
H 1.7534 -0.2256 0.2163
H 1.0316 -1.1825 1.5162
H 0.6736 1.6023 -0.1863
H -1.5205 2.6576 0.8944
H -2.3884 1.3647 0.0247

14
CC/N=C/CF conformer 2, 0.093 eV
C -1.2060 -0.4511 -1.8183
C 0.1219 0.0962 -1.3248
N -0.0211 0.5802 0.0383
C 0.6856 0.0214 0.9224
C 0.6284 0.3941 2.3703
F -0.2724 1.3947 2.6189
H -1.5088 -1.3105 -1.2217
H -1.1283 -0.7641 -2.8584
H -1.9810 0.3079 -1.7368
H 0.9039 -0.6703 -1.4013
H 0.4211 0.9439 -1.9418
H 1.3951 -0.7850 0.6905
H 1.6153 0.7240 2.7030
H 0.3463 -0.4813 2.9598

OCc1cc[nH]c1O:

| conformer | shape | energy above the lowest (eV) |
| --- | --- | --- |
| 1 | H9-O1-C2-C3 65°; O1-C2-C3-C4 -146°; N6-C7-O8-H15 168°; hydrogen bond O8-H···O1 2.07 Å | 0.000 |
| 2 | H9-O1-C2-C3 -168°; O1-C2-C3-C4 -160°; N6-C7-O8-H15 171°; hydrogen bond O8-H···O1 1.94 Å | 0.027 |
| 3 | H9-O1-C2-C3 -32°; O1-C2-C3-C4 -69°; N6-C7-O8-H15 -178° | 0.140 |

15
OCc1cc[nH]c1O conformer 1, 0.000 eV
O 0.2657 -1.7743 -1.6775
C 1.0275 -0.6241 -1.2740
C 0.3164 0.1452 -0.2143
C 0.2741 1.5518 0.0422
C -0.4883 1.7519 1.1612
N -0.9250 0.5159 1.5977
C -0.4367 -0.4431 0.7710
O -0.7377 -1.7394 1.0010
H -0.5366 -1.4482 -2.0933
H 1.2507 0.0099 -2.1340
H 1.9698 -1.0385 -0.9170
H 0.7596 2.3219 -0.5324
H -0.7623 2.6508 1.6809
H -1.5231 0.3352 2.3813
H -0.4540 -2.2149 0.2073

15
OCc1cc[nH]c1O conformer 2, 0.027 eV
O -1.6915 -1.3939 0.8638
C -1.1558 -1.1492 -0.4456
C -0.1268 -0.0809 -0.3257
C 0.3925 0.7654 -1.3553
C 1.3418 1.5760 -0.7955
N 1.4213 1.2597 0.5452
C 0.5372 0.2655 0.8238
O 0.4459 -0.1854 2.0928
H -2.2089 -2.1995 0.8365
H -1.9545 -0.8346 -1.1213
H -0.7258 -2.0755 -0.8380
H 0.0965 0.7686 -2.3904
H 1.9603 2.3423 -1.2234
H 1.9951 1.7076 1.2336
H -0.3274 -0.7660 2.0996

15
OCc1cc[nH]c1O conformer 3, 0.140 eV
O 2.4747 -0.5619 -0.6863
C 1.3173 0.1127 -1.1764
C 0.1142 -0.0916 -0.3299
C -0.6383 -1.2995 -0.1485
C -1.6397 -1.0452 0.7436
N -1.5356 0.2794 1.1244
C -0.4836 0.8430 0.4804
O -0.2268 2.1503 0.7282
H 2.4082 -0.5731 0.2704
H 1.1570 -0.2712 -2.1825
H 1.5309 1.1846 -1.2775
H -0.4422 -2.2426 -0.6279
H -2.4118 -1.6753 1.1440
H -2.1384 0.7704 1.7565
H 0.5141 2.4201 0.1814

C=C[C@H](Br)CNC(C)=O:

| conformer | shape | energy above the lowest (eV) |
| --- | --- | --- |
| 1 | C1-C2-C3-Br4 -120°; C2-C3-C5-N6 -179°; C3-C5-N6-C7 73°; C5-N6-C7-C8 -172° | 0.000 |
| 2 | C1-C2-C3-Br4 -118°; C2-C3-C5-N6 -179°; C3-C5-N6-C7 76°; C5-N6-C7-C8 -174° | 0.007 |
| 3 | C1-C2-C3-Br4 -120°; C2-C3-C5-N6 -62°; C3-C5-N6-C7 -73°; C5-N6-C7-C8 174° | 0.034 |
| 4 | C1-C2-C3-Br4 120°; C2-C3-C5-N6 -177°; C3-C5-N6-C7 75°; C5-N6-C7-C8 -173° | 0.042 |
| 5 | C1-C2-C3-Br4 -3°; C2-C3-C5-N6 58°; C3-C5-N6-C7 -95°; C5-N6-C7-C8 171° | 0.043 |

19
C=C[C@H](Br)CNC(C)=O conformer 1, 0.000 eV
C 3.0756 -0.9169 1.1744
C 2.2734 -1.1952 0.1483
C 0.8178 -0.8994 0.1633
Br -0.1775 -2.5867 -0.0522
C 0.4053 0.0531 -0.9506
N -0.9990 0.3787 -0.9446
C -1.5002 1.2184 0.0052
C -3.0013 1.3469 0.0367
O -0.7749 1.8241 0.7748
H 2.6861 -0.4858 2.0867
H 4.1366 -1.1114 1.1253
H 2.6697 -1.6329 -0.7609
H 0.4998 -0.5084 1.1254
H 0.6661 -0.3718 -1.9185
H 0.9664 0.9763 -0.8072
H -1.6332 -0.2454 -1.4100
H -3.2580 2.3969 0.1426
H -3.4787 0.9401 -0.8518
H -3.3739 0.8195 0.9131

19
C=C[C@H](Br)CNC(C)=O conformer 2, 0.007 eV
C -2.0751 2.0492 1.8157
C -0.8040 1.6515 1.8090
C -0.3472 0.4267 1.1041
Br 0.4046 -0.8249 2.4302
C 0.7195 0.7162 0.0571
N 1.1659 -0.4558 -0.6532
C 0.3766 -1.0124 -1.6178
C 0.8852 -2.3132 -2.1853
O -0.6418 -0.4689 -2.0075
H -2.8443 1.4707 1.3224
H -2.3737 2.9613 2.3110
H -0.0397 2.2350 2.3095
H -1.1778 -0.1094 0.6537
H 1.5772 1.1979 0.5242
H 0.2817 1.4015 -0.6682
H 1.8557 -1.0376 -0.2124
H 0.1055 -2.7574 -2.7938
H 1.1712 -3.0036 -1.3930
H 1.7605 -2.1267 -2.8058

19
C=C[C@H](Br)CNC(C)=O conformer 3, 0.034 eV
C 2.3494 0.1727 -1.0323
C 1.4560 -0.7978 -1.2178
C 0.7415 -1.4639 -0.0979
Br 1.1435 -3.3829 -0.1381
C -0.7759 -1.3217 -0.1729
N -1.1803 0.0641 -0.0871
C -1.1117 0.7344 1.0966
C -1.4289 2.2067 1.0352
O -0.8068 0.1738 2.1344
H 2.6148 0.5010 -0.0360
H 2.8410 0.6520 -1.8659
H 1.2038 -1.1335 -2.2181
H 1.0953 -1.1144 0.8678
H -1.2263 -1.8682 0.6521
H -1.1430 -1.7368 -1.1102
H -1.2926 0.5932 -0.9319
H -0.4984 2.7642 1.1287
H -2.0585 2.4611 1.8827
H -1.9231 2.4963 0.1106

19
C=C[C@H](Br)CNC(C)=O conformer 4, 0.042 eV
C -2.5875 1.2256 -1.6238
C -2.3624 1.0777 -0.3187
C -1.0643 0.6672 0.2845
Br -0.4774 2.1135 1.4960
C 0.0536 0.3678 -0.6974
N 1.2645 -0.0817 -0.0547
C 1.3457 -1.3484 0.4406
C 2.5835 -1.6586 1.2421
O 0.4716 -2.1742 0.2416
H -1.8216 1.0648 -2.3684
H -3.5661 1.5094 -1.9808
H -3.1648 1.2526 0.3867
H -1.1980 -0.1799 0.9531
H -0.2873 -0.4321 -1.3543
H 0.2787 1.2486 -1.2954
H 1.9004 0.6104 0.2983
H 3.3516 -0.8946 1.1471
H 2.3013 -1.7520 2.2891
H 2.9784 -2.6160 0.9143

Cn1cnc(CO)c1B(O)OB(O)O:

| conformer | shape | energy above the lowest (eV) |
| --- | --- | --- |
| 1 | N4-C5-C6-O7 -110°; C5-C6-O7-H21 59°; C5-C8-B9-O10 -170°; C8-B9-O10-H22 176°; C8-B9-O11-B12 -138°; hydrogen bond O14-H···O7 2.01 Å | 0.000 |
| 2 | N4-C5-C6-O7 -129°; C5-C6-O7-H21 59°; C5-C8-B9-O10 -15°; C8-B9-O10-H22 -8°; C8-B9-O11-B12 157°; hydrogen bond O10-H···O7 1.81 Å | 0.020 |
| 3 | N4-C5-C6-O7 -135°; C5-C6-O7-H21 179°; C5-C8-B9-O10 -15°; C8-B9-O10-H22 -6°; C8-B9-O11-B12 -164°; hydrogen bond O10-H···O7 1.78 Å | 0.228 |
| 4 | N4-C5-C6-O7 -93°; C5-C6-O7-H21 -178°; C5-C8-B9-O10 6°; C8-B9-O10-H22 -179°; C8-B9-O11-B12 179°; hydrogen bond O10-H···O14 1.99 Å | 0.363 |
| 5 | N4-C5-C6-O7 -117°; C5-C6-O7-H21 -70°; C5-C8-B9-O10 179°; C8-B9-O10-H22 -1°; C8-B9-O11-B12 155°; hydrogen bond O7-H···O11 2.08 Å | 0.476 |